Computed geometry and vibrations of C=C(C)[C@H]1CC[C@H](C(=O)O)C1, C9H14O2 (isolated molecules, Å, at the energy minimum):

Harmonic vibrations (cm^-1): 24, 40, 64, 138, 167, 192, 241, 266, 321, 361, 414, 478, 518, 554, 605, 625, 659, 721, 749, 810, 839, 881, 912, 927, 939, 967, 1001, 1018, 1028, 1029, 1070, 1108, 1126, 1165, 1173, 1203, 1253, 1279, 1290, 1298, 1311, 1327, 1340, 1351, 1407, 1420, 1422, 1451, 1485, 1491, 1497, 1502, 1513, 1701, 1811, 2995, 3030, 3039, 3049, 3054, 3090, 3091, 3104, 3122, 3126, 3129, 3148, 3235, 3768
Zero-point energy: 136.5 kcal/mol
Entropy at 298.15 K (vibrations below 60 cm^-1 counted as 60): 437.5 J/(mol K)
Rotational constants (GHz): 2.339, 0.632, 0.535

25
C9H14O2
H 1.065 -0.247 1.464
C 1.274 1.255 -2.440
H -2.286 -1.832 -0.574
C -1.226 -1.090 2.277
H -0.534 -2.478 0.856
H -2.481 -1.684 3.524
H 2.818 1.063 0.319
C 1.218 1.194 -1.108
H 2.994 2.377 -0.849
O -2.163 -1.983 2.663
C 0.571 -0.612 0.567
H -0.491 -0.861 -1.905
H 0.513 0.813 -3.067
C -1.761 -0.976 -0.157
C 2.277 1.821 -0.248
C 0.102 0.516 -0.365
H 1.830 2.501 0.479
C -0.970 -0.181 -1.196
C -0.701 -1.404 0.904
H 1.268 -1.251 0.022
H 2.091 1.760 -2.937
H -0.389 1.271 0.263
H -1.596 0.508 -1.760
H -2.508 -0.330 0.305
O -0.914 -0.151 2.963